Computed conformers (gas phase, atoms numbered as in the SMILES, hydrogens last, ±0.1 kcal/mol)

CCN1CCNC[C@H]2CCC[C@H]21:

| conformer | shape | energy above the lowest (kcal/mol) |
| --- | --- | --- |
| 1 | C1-C2-N3-C4 66° | 0.00 |
| 2 | C1-C2-N3-C4 -72° | 0.10 |
| 3 | C1-C2-N3-C4 171° | 2.29 |
| 4 | C1-C2-N3-C4 74° | 3.15 |

CCN1CCNC[C@H]2CCC[C@@H]21:

| conformer | shape | energy above the lowest (kcal/mol) |
| --- | --- | --- |
| 1 | C1-C2-N3-C4 63° | 0.00 |
| 2 | C1-C2-N3-C4 -66° | 0.26 |
| 3 | C1-C2-N3-C4 72° | 0.61 |
| 4 | C1-C2-N3-C4 -68° | 0.72 |
| 5 | C1-C2-N3-C4 -64° | 1.86 |

CCN1CCc2c(NP(C)C)c(N)c3cccnc3c2C1:

| conformer | shape | energy above the lowest (kcal/mol) |
| --- | --- | --- |
| 1 | C1-C2-N3-C4 175°; C6-C7-N8-P9 111°; C7-N8-P9-C10 176°; C7-C12-N13-H38 16° | 0.00 |
| 2 | C1-C2-N3-C4 174°; C6-C7-N8-P9 -108°; C7-N8-P9-C10 -179°; C7-C12-N13-H38 -136° | 0.04 |
| 3 | C1-C2-N3-C4 174°; C6-C7-N8-P9 -73°; C7-N8-P9-C10 -95°; C7-C12-N13-H38 -157° | 0.47 |
| 4 | C1-C2-N3-C4 163°; C6-C7-N8-P9 -112°; C7-N8-P9-C10 81°; C7-C12-N13-H38 -146° | 1.87 |
| 5 | C1-C2-N3-C4 -60°; C6-C7-N8-P9 -70°; C7-N8-P9-C10 -113°; C7-C12-N13-H38 -153° | 1.93 |

CCN1CN[C@H](B(O)O)[C@]2(C#Cc3cc(Br)nnn3)SC[C@H](Br)[C@H]12:

| conformer | shape | energy above the lowest (kcal/mol) |
| --- | --- | --- |
| 1 | C1-C2-N3-C4 -80°; N5-C6-B7-O8 -158°; C6-B7-O8-H34 -179°; C6-B7-O9-H35 -3°; hydrogen bond O9-H···N5 2.20 Å | 0.00 |
| 2 | C1-C2-N3-C4 95°; N5-C6-B7-O8 -25°; C6-B7-O8-H34 -6°; C6-B7-O9-H35 180°; C2 on N3 equatorial; B7 on C6 equatorial; C11 on C10 equatorial; S20 on C10 axial; C22 on C24 equatorial | 0.27 |
| 3 | C1-C2-N3-C4 -78°; N5-C6-B7-O8 -20°; C6-B7-O8-H34 -4°; C6-B7-O9-H35 2°; C2 on N3 axial; B7 on C6 equatorial; C11 on C10 equatorial; S20 on C10 axial; C22 on C24 equatorial; hydrogen bond O8-H···N5 2.27 Å | 1.28 |
| 4 | C1-C2-N3-C4 -77°; N5-C6-B7-O8 152°; C6-B7-O8-H34 178°; C6-B7-O9-H35 -179°; C2 on N3 axial; B7 on C6 equatorial; C11 on C10 equatorial; S20 on C10 axial; C22 on C24 equatorial | 2.66 |
| 5 | C1-C2-N3-C4 -84°; N5-C6-B7-O8 -6°; C6-B7-O8-H34 -14°; C6-B7-O9-H35 5° | 6.05 |

CCN1CN[C@H](B(O)O)[C@]2(C#Cc3cc(Br)nnn3)SC[C@H](Br)[C@@H]12:

| conformer | shape | energy above the lowest (kcal/mol) |
| --- | --- | --- |
| 1 | C1-C2-N3-C4 -67°; N5-C6-B7-O8 -48°; C6-B7-O8-H34 179°; C6-B7-O9-H35 0°; C2 on N3 equatorial; B7 on C6 axial; C11 on C10 axial; S20 on C10 equatorial; C22 on C24 equatorial | 0.00 |
| 2 | C1-C2-N3-C4 82°; N5-C6-B7-O8 125°; C6-B7-O8-H34 179°; C6-B7-O9-H35 179°; C2 on N3 axial; B7 on C6 axial; C11 on C10 axial; S20 on C10 equatorial; C22 on C24 equatorial | 0.01 |
| 3 | C1-C2-N3-C4 -146°; N5-C6-B7-O8 133°; C6-B7-O8-H34 178°; C6-B7-O9-H35 179°; C2 on N3 equatorial; B7 on C6 axial; C11 on C10 axial; S20 on C10 equatorial; C22 on C24 equatorial | 3.04 |

CCN1CN[C@H](S(=O)(=O)c2ccncn2)C1:

| conformer | shape | energy above the lowest (kcal/mol) |
| --- | --- | --- |
| 1 | C1-C2-N3-C4 174°; N5-C6-S7-O8 52°; C6-S7-C10-C11 -111° | 0.00 |
| 2 | C1-C2-N3-C4 168°; N5-C6-S7-O8 -56°; C6-S7-C10-C11 -135° | 0.40 |
| 3 | C1-C2-N3-C4 75°; N5-C6-S7-O8 172°; C6-S7-C10-C11 -134° | 0.46 |
| 4 | C1-C2-N3-C4 66°; N5-C6-S7-O8 -177°; C6-S7-C10-C11 93° | 1.26 |
| 5 | C1-C2-N3-C4 168°; N5-C6-S7-O8 -82°; C6-S7-C10-C11 -139° | 2.93 |